Calculated enthalpies of homolysis (isolated molecules, 298.15 K, machine-learned potential, ±0.5 kcal/mol)

C=CCCC(CN)C(F)(F)F

| bond | radicals formed | enthalpy of homolysis (kcal/mol) |
| --- | --- | --- |
| C-C | [CH2]C=C + [CH2]C(CN)C(F)(F)F | 74.6 |
| C-C | C=CCC[CH]C(F)(F)F + [CH2]N | 82.0 |
| C-N | [CH2]C(CCC=C)C(F)(F)F + [NH2] | 85.0 |
| C-H | C=C[CH]CC(CN)C(F)(F)F + [H] | 85.6 |
| C-C | [CH2]CC=C + NC[CH]C(F)(F)F | 90.3 |
| C-H | C=CCCC([CH]N)C(F)(F)F + [H] | 91.6 |
| C-H | C=CC[CH]C(CN)C(F)(F)F + [H] | 98.7 |
| C-H | C=CCC[C](CN)C(F)(F)F + [H] | 98.9 |
| C-C | C=CCC[CH]CN + F[C](F)F | 99.5 |
| C-C | [CH]=C + [CH2]CC(CN)C(F)(F)F | 100.0 |
| N-H | C=CCCC(C[NH])C(F)(F)F + [H] | 100.3 |
| C-H | C=[C]CCC(CN)C(F)(F)F + [H] | 107.6 |
| C-H | [CH]=CCCC(CN)C(F)(F)F + [H] | 111.1 |
| C-F | C=CCCC(CN)[C](F)F + [F] | 126.9 |

ON=CC1CCC(Oc2ncsn2)C1

| bond | radicals formed | enthalpy of homolysis (kcal/mol) |
| --- | --- | --- |
| N-O | [OH] + [N]=CC1CCC(Oc2ncsn2)C1 | 61.6 |
| C-O | ON=CC1C[CH]CC1 + [O]c1ncsn1 | 73.7 |
| C-H | ON=C[C]1CCC(Oc2ncsn2)C1 + [H] | 81.9 |
| O-H | [O]N=CC1CCC(Oc2ncsn2)C1 + [H] | 85.3 |
| C-C | [CH]=NO + [CH]1CCC(Oc2ncsn2)C1 | 94.1 |
| C-H | ON=CC1[CH]CC(Oc2ncsn2)C1 + [H] | 97.4 |
| C-H | ON=CC1C[CH]C(Oc2ncsn2)C1 + [H] | 97.7 |
| C-H | ON=CC1CC[C](Oc2ncsn2)C1 + [H] | 97.9 |
| C-H | ON=CC1[CH]C(Oc2ncsn2)CC1 + [H] | 98.7 |
| C-H | ON=[C]C1CCC(Oc2ncsn2)C1 + [H] | 104.3 |
| C-O | [O]C1CCC(C=NO)C1 + [c]1ncsn1 | 108.8 |
| C-H | ON=CC1CCC(Oc2n[c]sn2)C1 + [H] | 112.7 |

OCCC1C=CCC1

| bond | radicals formed | enthalpy of homolysis (kcal/mol) |
| --- | --- | --- |
| C-C | [CH2]CO + [CH]1C=CCC1 | 73.5 |
| C-H | OCC[C]1C=CCC1 + [H] | 82.0 |
| C-H | OCCC1C=C[CH]C1 + [H] | 84.3 |
| C-C | [CH2]O + [CH2]C1C=CCC1 | 86.3 |
| C-O | [OH] + [CH2]CC1C=CCC1 | 93.7 |
| C-H | O[CH]CC1C=CCC1 + [H] | 93.8 |
| C-H | OCCC1[CH]CC=C1 + [H] | 96.5 |
| C-H | OC[CH]C1C=CCC1 + [H] | 99.4 |
| O-H | [O]CCC1C=CCC1 + [H] | 104.6 |
| C-H | OCCC1[C]=CCC1 + [H] | 113.2 |
| C-H | OCCC1C=[C]CC1 + [H] | 113.5 |